A distorted molecule: computed positions (pm), relaxed positions (pm), forces (nN, ±0.014) and work on the way back, half of force times distance (zJ); atoms in the order of the SMILES, hydrogens last

# FC[C@H]1C=C[C@H](c2ccco2)C=C1

atom x y z x0 y0 z0 Fx Fy Fz work
F1 256.3 -153.7 332.5 256.3 -153.7 332.5 -0.021 0.016 -0.009 0
C2 148.3 -67.6 317.9 148.3 -67.6 317.9 0.069 0.048 0.020 0
C3 144.1 -13.2 175.8 144.1 -13.2 175.8 0.006 -0.037 0.016 0
C4 126.0 -124.3 76.9 126.0 -124.3 76.9 0.043 0.013 0.031 0
C5 22.5 -133.1 -6.5 22.5 -133.1 -6.5 -0.042 0.026 -0.072 0
C6 -88.5 -32.3 -13.1 -88.5 -32.3 -13.1 -0.134 -0.021 0.122 0
C7 -105.4 19.0 -152.6 -105.4 19.0 -152.6 -0.613 -0.545 2.193 0
C8 -22.7 28.4 -259.6 -22.7 28.4 -259.6 2.832 -3.350 6.792 0
C9 -105.2 86.0 -344.0 -98.7 90.8 -363.9 10.693 4.117 -22.319 267
C10 -221.4 114.5 -311.9 -221.4 114.5 -311.9 -9.897 1.621 5.120 0
O11 -227.6 71.4 -182.8 -227.6 71.4 -182.8 -1.244 -0.731 3.263 0
C12 -67.8 81.6 83.2 -67.8 81.6 83.2 -0.006 -0.021 -0.018 0
C13 36.2 90.4 166.0 36.2 90.4 166.0 -0.008 0.049 0.009 0
H14 57.6 -123.5 340.6 57.6 -123.5 340.6 -0.027 -0.033 0.000 0
H15 160.7 13.2 390.2 160.7 13.2 390.2 -0.014 -0.024 -0.027 0
H16 241.3 34.4 158.6 241.3 34.4 158.6 -0.003 0.003 -0.004 0
H17 201.6 -201.7 76.8 201.6 -201.7 76.8 0.009 -0.003 -0.002 0
H18 15.5 -216.8 -74.9 15.5 -216.8 -74.9 -0.002 -0.006 0.019 0
H19 -182.7 -82.2 12.6 -182.7 -82.2 12.6 0.008 0.005 0.025 0
H20 79.6 -4.7 -263.4 79.6 -4.7 -263.4 -0.194 0.212 -0.434 0
H21 -66.4 114.1 -463.8 -66.4 114.1 -463.8 -1.828 -1.303 5.607 0
H22 -311.1 158.3 -351.1 -311.1 158.3 -351.1 0.380 -0.017 -0.317 0
H23 -142.1 160.3 81.1 -142.1 160.3 81.1 0.000 -0.005 0.002 0
H24 44.8 176.5 231.3 44.8 176.5 231.3 -0.002 -0.016 -0.018 0

Sum of the work: 267 zJ. Energy above the relaxed shape: 280 zJ